Geometry of Nc1ccc([C@@H](O)/C=C\C(=O)C=O)cc1, C11H11NO3 (computed, isolated molecules, Å, at the energy minimum):

Rotational constants (GHz): 1.042, 0.313, 0.272

26
C11H11NO3
H -3.8566 -2.3938 -1.4168
C -0.8187 -2.6901 -0.2549
N -3.1242 -2.9206 -0.9714
C 1.4495 4.0975 -1.1601
H 2.8528 1.8578 -1.2432
H -2.8205 -3.6871 -1.5476
H 0.7285 4.9112 -0.9795
O 0.1206 2.8477 0.3076
C 0.1928 -1.9316 0.3144
C 2.0791 1.7200 -0.5016
H 1.2339 -0.9077 2.8825
C -2.0887 -2.1421 -0.4537
C 1.1361 2.8315 -0.3666
H 0.6534 1.1065 1.7640
H -0.6292 -3.7162 -0.5427
C -0.0361 -0.6120 0.7060
C -1.3044 -0.0695 0.5132
C 2.0558 0.5981 0.2345
O 2.3800 4.1977 -1.9184
C 1.0801 0.2153 1.3048
H -3.3036 -0.3915 -0.1918
H 2.8173 -0.1531 0.0546
O 1.8472 -0.5267 2.2499
H -1.4939 0.9540 0.8059
C -2.3202 -0.8237 -0.0581
H 1.1691 -2.3715 0.4691